Conformers (calculated, isolated molecules, atoms numbered as in the SMILES, hydrogens last, machine-learned potential, ±0.4 kJ/mol)

Nc1ccc(C2=C[C@@H](C3CC3)C2)cc1:

conformer,shape,relative energy (kJ/mol)
1,H15-N1-C2-C3 26°; C4-C5-C6-C7 178°; C7-C8-C9-C10 31°,0.0
2,H15-N1-C2-C3 -27°; C4-C5-C6-C7 0°; C7-C8-C9-C10 -166°,0.3
3,H15-N1-C2-C3 -27°; C4-C5-C6-C7 -2°; C7-C8-C9-C10 141°,3.2

Nc1ccc(C2=C[C@@H](CCl)C2)cc1:

conformer,shape,relative energy (kJ/mol)
1,H14-N1-C2-C3 26°; C4-C5-C6-C7 -1°; C7-C8-C9-Cl10 171°,0.0
2,H14-N1-C2-C3 -27°; C4-C5-C6-C7 0°; C7-C8-C9-Cl10 49°,4.5

Nc1ccc(C2=C[C@@H](c3ccccc3)C2)cc1:

conformer,shape,relative energy (kJ/mol)
1,H18-N1-C2-C3 26°; C4-C5-C6-C7 -177°; C7-C8-C9-C10 38°,0.0
2,H18-N1-C2-C3 157°; C4-C5-C6-C7 2°; C7-C8-C9-C10 36°,0.0
3,H18-N1-C2-C3 -25°; C4-C5-C6-C7 -176°; C7-C8-C9-C10 -147°,0.1
4,H18-N1-C2-C3 157°; C4-C5-C6-C7 -179°; C7-C8-C9-C10 31°,0.2